# Bonds broken and formed, calculated (isolated molecules, 298.15 K, bond dissociation enthalpies in kcal/mol, machine-learned potential, ±0.5 kcal/mol)

O=CCC[N+](=O)[O-] + ammonia, N -> formamide, NC=O + CC[N+](=O)[O-]
Broken: C-C in O=CCC[N+](=O)[O-] 84.3, N-H in ammonia, N 107.2
Formed: C-N in formamide, NC=O 99.4, C-H in CC[N+](=O)[O-] 102.9
ΔH = 191.5 - 202.3 = -10.8 kcal/mol